## Computed reaction enthalpies from bond strengths (gas phase, 298.15 K, bond dissociation enthalpies in kJ/mol, from a machine-learned potential, ±2 kJ/mol)

CC(C)(C)CC(=O)C=CO + hydrogen bromide (Br) → CC(C)(C)CBr + O=CC=CO: ΔH 40 kJ/mol
  broken: C-C in CC(C)(C)CC(=O)C=CO 368, Br-H in hydrogen bromide (Br) 365
  formed: C-Br in CC(C)(C)CBr 303, C-H in O=CC=CO 390

CC(=O)OCCc1cccc(F)c1 + hydrogen peroxide (OO) → CC(=O)OCC(O)c1cccc(F)c1 + water (O): ΔH -268 kJ/mol
  broken: C-H in CC(=O)OCCc1cccc(F)c1 375, O-O in hydrogen peroxide (OO) 210
  formed: C-O in CC(=O)OCC(O)c1cccc(F)c1 357, H-O in water (O) 496

OCc1ccnc(CO)c1 + chloromethane (CCl) → CC(O)c1ccnc(CO)c1 + hydrogen chloride (Cl): ΔH -49 kJ/mol
  broken: C-H in OCc1ccnc(CO)c1 346, C-Cl in chloromethane (CCl) 350
  formed: C-C in CC(O)c1ccnc(CO)c1 314, H-Cl in hydrogen chloride (Cl) 431